Calculated reaction energies (gas phase, 298.15 K, ±0.03 eV)

reaction: reaction enthalpy (eV) | ΔG (eV)
C#Cc1ccnc(N(C)C)c1 + methane, C ⇌ acetylene, C#C + Cc1ccnc(N(C)C)c1: 0.303 | 0.276
C#Cc1ccnc(N(C)C)c1 + hydrogen, [H][H] ⇌ C=Cc1ccnc(N(C)C)c1: -1.800 | -1.420
CCC=Cc1ncsn1 + hydrogen chloride, Cl ⇌ CCCC(Cl)c1ncsn1: -0.443 | 0.012
CCC=Cc1ncsn1 + chlorine, ClCl ⇌ CC(Cl)C=Cc1ncsn1 + hydrogen chloride, Cl: -1.313 | -1.292
N#CCC=C=CS + water, O ⇌ N#CCC(O)C=CS: -1.013 | -0.508
N#CCC=C=CS + hydrogen, [H][H] ⇌ N#CCC=CCS: -1.806 | -1.419
CN(C)C(=O)Cc1ccc(N)cc1 + chlorine, ClCl ⇌ CN(C)C(=O)C(Cl)c1ccc(N)cc1 + hydrogen chloride, Cl: -1.146 | -1.106
CN(C)C(=O)Cc1ccc(N)cc1 + nitric acid, O[N+](=O)[O-] ⇌ CN(C)C(=O)Cc1ccc(N)cc1[N+](=O)[O-] + water, O: -1.282 | -1.192
C#CCNC(=O)OCC(C)C + water, O ⇌ C#CCNC(=O)O + CC(C)CO: 0.193 | 0.098
C#CCNC(=O)OCC(C)C + hydrogen, [H][H] ⇌ C=CCNC(=O)OCC(C)C: -1.839 | -1.466
FCC1CCO1 + chlorine, ClCl ⇌ FCC1CC(Cl)O1 + hydrogen chloride, Cl: -1.479 | -1.449
FCC1CCO1 + methane, C ⇌ CC1CCO1 + fluoromethane, CF: 0.205 | 0.150
C=CCNc1cccc(CO)c1 + nitric acid, O[N+](=O)[O-] ⇌ C=CCNc1cc(CO)ccc1[N+](=O)[O-] + water, O: -1.459 | -1.364
C=CCNc1cccc(CO)c1 + chlorine, ClCl ⇌ C=CC(Cl)Nc1cccc(CO)c1 + hydrogen chloride, Cl: -1.440 | -1.406
C=C(C)C(=C)C=CC + hydrogen bromide, Br ⇌ C=C(C)C(=C)C(Br)CC: -0.561 | -0.077
C=C(C)C(=C)C=CC + methane, C ⇌ C=CC(=C)C=CC + ethane, CC: 0.223 | 0.178